## Bonds broken and formed (computed, gas phase, 298.15 K, bond dissociation enthalpies in kcal/mol, machine-learned potential, ±0.6 kcal/mol)

CSC1CCC(=O)C(OC(C)=O)C1 + S -> CC(=O)OC1CC(S)CCC1=O + CS
Broken: C-S in CSC1CCC(=O)C(OC(C)=O)C1 72.0, S-H in S 90.9
Formed: C-S in CC(=O)OC1CC(S)CCC1=O 74.0, S-H in CS 86.1
ΔH = 162.9 - 160.1 = 2.8 kcal/mol

N#CC1CC(C2CC2)CCC1=O + Cl -> O=C1CCC(C2CC2)CC1Cl + C#N
Broken: C-C in N#CC1CC(C2CC2)CCC1=O 109.8, Cl-H in Cl 103.0
Formed: C-Cl in O=C1CCC(C2CC2)CC1Cl 75.2, C-H in C#N 126.3
ΔH = 212.8 - 201.5 = 11.3 kcal/mol

N#CC1CC([N+](=O)[O-])CCC1=O + ClCl -> N#CC1CC([N+](=O)[O-])C(Cl)CC1=O + Cl
Broken: C-H in N#CC1CC([N+](=O)[O-])CCC1=O 99.4, Cl-Cl in ClCl 57.8
Formed: C-Cl in N#CC1CC([N+](=O)[O-])C(Cl)CC1=O 82.2, H-Cl in Cl 103.0
ΔH = 157.2 - 185.2 = -28.0 kcal/mol